# Effects of one substituent, computed (isolated molecules, 298.15 K, from a machine-learned potential, ±0.5 kcal/mol)

## Bond dissociation enthalpy

substituent: molecule, product, bond dissociation enthalpy (kcal/mol)
H: O=CCCOC(F)(F)F, [CH2]C=O + [CH2]OC(F)(F)F, 83.5
2-hydroxyethyl: O=CC(CCO)COC(F)(F)F, O=C[CH]CCO + [CH2]OC(F)(F)F, 79.3
aminomethyl: NCC(C=O)COC(F)(F)F, NC[CH]C=O + [CH2]OC(F)(F)F, 81.5
cyanomethyl: N#CCC(C=O)COC(F)(F)F, N#CC[CH]C=O + [CH2]OC(F)(F)F, 81.8
4-pyridyl: O=CC(COC(F)(F)F)c1ccncc1, O=C[CH]c1ccncc1 + [CH2]OC(F)(F)F, 73.5
cyclobutyl: O=CC(COC(F)(F)F)C1CCC1, O=C[CH]C1CCC1 + [CH2]OC(F)(F)F, 79.1
cyano: N#CC(C=O)COC(F)(F)F, N#C[CH]C=O + [CH2]OC(F)(F)F, 75.1

4-methoxyphenyl: C=C(C)CC(OC(C)=O)c1ccc(OC)cc1, C=C(C)C[C](OC(C)=O)c1ccc(OC)cc1 + [H], 89.2
acetamido: C=C(C)CC(NC(C)=O)OC(C)=O, C=C(C)C[C](NC(C)=O)OC(C)=O + [H], 96.6
methyl: C=C(C)CC(C)OC(C)=O, C=C(C)C[C](C)OC(C)=O + [H], 99.8
isopropyl: C=C(C)CC(OC(C)=O)C(C)C, C=C(C)C[C](OC(C)=O)C(C)C + [H], 99.3
2-furyl: C=C(C)CC(OC(C)=O)c1ccco1, C=C(C)C[C](OC(C)=O)c1ccco1 + [H], 87.7
H: C=C(C)CCOC(C)=O, C=C(C)C[CH]OC(C)=O + [H], 98.7
aminomethyl: C=C(C)CC(CN)OC(C)=O, C=C(C)C[C](CN)OC(C)=O + [H], 99.8

## Proton affinity

substituent: molecule, product, proton affinity (kcal/mol)
hydroxy: CC(=O)c1csc(O)n1, CC(=O)c1csc(O)[nH+]1, 213.4
methoxycarbonyl: COC(=O)c1nc(C(C)=O)cs1, COC(=O)c1[nH+]c(C(C)=O)cs1, 216.1
nitro: CC(=O)c1csc([N+](=O)[O-])n1, CC(=O)c1csc([N+](=O)[O-])[nH+]1, 200.0
benzyl: CC(=O)c1csc(Cc2ccccc2)n1, CC(=O)c1csc(Cc2ccccc2)[nH+]1, 224.6
amino: CC(=O)c1csc(N)n1, CC(=O)c1csc(N)[nH+]1, 222.9
acetamido: CC(=O)Nc1nc(C(C)=O)cs1, CC(=O)Nc1[nH+]c(C(C)=O)cs1, 221.3
carboxy: CC(=O)c1csc(C(=O)O)n1, CC(=O)c1csc(C(=O)O)[nH+]1, 211.4
cyclopropyl: CC(=O)c1csc(C2CC2)n1, CC(=O)c1csc(C2CC2)[nH+]1, 222.2